Conformers, computed (isolated molecules, atoms numbered as in the SMILES, hydrogens last, ±0.4 kJ/mol)

C=C(/C=C\N)CC(=O)O

{"conformer": "1", "shape": "C1-C2-C3-C4 173°; C3-C4-N5-H14 -168°; C1-C2-C6-C7 -92°; C2-C6-C7-O8 -90°; C6-C7-O9-H18 -177°; hydrogen bond N5-H···O8 1.95 Å", "delta_e_kj_per_mol": 0.00}
{"conformer": "2", "shape": "C1-C2-C3-C4 -35°; C3-C4-N5-H14 -20°; C1-C2-C6-C7 -114°; C2-C6-C7-O8 3°; C6-C7-O9-H18 -179°", "delta_e_kj_per_mol": 8.29}
{"conformer": "3", "shape": "C1-C2-C3-C4 178°; C3-C4-N5-H14 -168°; C1-C2-C6-C7 -102°; C2-C6-C7-O8 -129°; C6-C7-O9-H18 -10°; hydrogen bond N5-H···O8 2.07 Å", "delta_e_kj_per_mol": 8.51}
{"conformer": "4", "shape": "C1-C2-C3-C4 -170°; C3-C4-N5-H14 179°; C1-C2-C6-C7 -103°; C2-C6-C7-O8 98°; C6-C7-O9-H18 1°", "delta_e_kj_per_mol": 17.01}

C=C(C)[C@H](Cl)CN(C)C

{"conformer": "1", "shape": "C1-C2-C4-Cl5 -110°; C2-C4-C6-N7 -53°; C4-C6-N7-C8 -66°", "delta_e_kj_per_mol": 0.00}
{"conformer": "2", "shape": "C1-C2-C4-Cl5 -115°; C2-C4-C6-N7 -175°; C4-C6-N7-C8 -169°", "delta_e_kj_per_mol": 6.92}
{"conformer": "3", "shape": "C1-C2-C4-Cl5 -115°; C2-C4-C6-N7 -66°; C4-C6-N7-C8 -54°", "delta_e_kj_per_mol": 9.06}
{"conformer": "4", "shape": "C1-C2-C4-Cl5 114°; C2-C4-C6-N7 -62°; C4-C6-N7-C8 176°", "delta_e_kj_per_mol": 9.18}
{"conformer": "5", "shape": "C1-C2-C4-Cl5 31°; C2-C4-C6-N7 -61°; C4-C6-N7-C8 -74°", "delta_e_kj_per_mol": 9.58}

SC/C=C\Br

{"conformer": "1", "shape": "H6-S1-C2-C3 60°; S1-C2-C3-C4 -111°", "delta_e_kj_per_mol": 0.00}
{"conformer": "2", "shape": "H6-S1-C2-C3 -67°; S1-C2-C3-C4 -111°", "delta_e_kj_per_mol": 4.56}
{"conformer": "3", "shape": "H6-S1-C2-C3 -164°; S1-C2-C3-C4 -115°", "delta_e_kj_per_mol": 6.16}